Relaxed molecules: computed positions (pm); atoms in the order of the SMILES, hydrogens last

NC(=O)[C@H]1C(=O)NC(=O)[C@H]1Cc1ccccc1

N1: at (219.7, 184.2, 92.2)
C2: at (227.4, 55.8, 52.8)
O3: at (301.4, 15.9, -35.4)
C4: at (142.9, -42.7, 132.4)
C5: at (21.4, 11.0, 207.1)
O6: at (6.3, 119.4, 258.4)
N7: at (-69.3, -92.3, 212.8)
C8: at (-36.2, -201.7, 134.1)
O9: at (-102.0, -302.2, 125.7)
C10: at (90.7, -167.0, 58.0)
C11: at (54.9, -149.2, -91.2)
C12: at (-43.7, -38.6, -118.8)
C13: at (-180.8, -59.1, -100.3)
C14: at (-271.8, 43.3, -123.2)
C15: at (-227.2, 168.1, -165.8)
C16: at (-91.5, 189.1, -186.5)
C17: at (-0.4, 86.3, -163.4)
H18: at (275.9, 251.6, 43.6)
H19: at (151.4, 212.2, 160.9)
H20: at (209.8, -77.1, 212.0)
H21: at (-156.9, -84.9, 262.0)
H22: at (160.1, -250.4, 66.0)
H23: at (13.4, -244.5, -124.2)
H24: at (147.5, -131.3, -145.5)
H25: at (-216.4, -156.5, -68.9)
H26: at (-377.4, 25.4, -108.9)
H27: at (-297.9, 247.8, -183.8)
H28: at (-56.2, 285.1, -221.3)
H29: at (105.0, 102.5, -181.1)

Bonds of each atom but hydrogen, with their lengths:
N1: C2 134.5, H18 100.3, H19 100.8
C2: N1 134.5, O3 121.8, C4 152.2
O3: C2 121.8
C4: C2 152.2, C5 152.4, C10 154.0, H20 109.5
C5: C4 152.4, O6 120.9, N7 137.6
O6: C5 120.9
N7: C5 137.6, C8 138.8, H21 100.7
C8: N7 138.8, O9 120.4, C10 152.0
O9: C8 120.4
C10: C4 154.0, C8 152.0, C11 154.5, H22 108.8
C11: C10 154.5, C12 150.7, H23 109.1, H24 108.8
C12: C11 150.7, C13 139.9, C17 139.5
C13: C12 139.9, C14 138.9, H25 108.4
C14: C13 138.9, C15 139.2, H26 108.1
C15: C14 139.2, C16 138.9, H27 108.0
C16: C15 138.9, C17 139.3, H28 108.0
C17: C12 139.5, C16 139.3, H29 108.1

Double bonds: C2=O3, C5=O6, C8=O9
Aromatic bonds: C12:C13, C12:C17, C13:C14, C14:C15, C15:C16, C16:C17

CC(=O)C[C@H](O)/C=C/C(=O)c1cccs1

C1: at (185.5, 410.1, -249.9)
C2: at (205.4, 298.9, -150.6)
O3: at (316.0, 267.8, -111.0)
C4: at (81.1, 227.8, -102.3)
C5: at (107.7, 135.8, 16.6)
O6: at (198.3, 33.4, -17.6)
C7: at (-19.9, 75.4, 64.6)
C8: at (-42.6, -55.8, 72.2)
C9: at (-173.5, -105.6, 120.6)
O10: at (-264.8, -30.4, 151.2)
C11: at (-190.8, -251.2, 131.1)
C12: at (-102.9, -353.2, 102.5)
C13: at (-158.4, -481.1, 126.4)
C14: at (-287.2, -473.2, 172.6)
S15: at (-341.3, -312.2, 187.3)
H16: at (281.0, 440.7, -291.3)
H17: at (139.0, 494.8, -199.1)
H18: at (117.7, 378.9, -329.1)
H19: at (4.9, 302.3, -77.9)
H20: at (41.4, 168.9, -185.5)
H21: at (149.2, 197.0, 97.8)
H22: at (279.8, 78.7, -42.2)
H23: at (-99.0, 143.6, 94.1)
H24: at (34.8, -125.5, 44.0)
H25: at (-2.7, -337.2, 66.1)
H26: at (-106.1, -574.0, 110.5)
H27: at (-352.5, -554.7, 198.8)

Bonds of each atom but hydrogen, with their lengths:
C1: C2 150.4, H16 108.5, H17 109.2, H18 108.8
C2: C1 150.4, O3 121.5, C4 151.1
O3: C2 121.5
C4: C2 151.1, C5 152.7, H19 109.3, H20 109.4
C5: C4 152.7, O6 140.9, C7 149.1, H21 109.8
O6: C5 140.9, H22 96.4
C7: C5 149.1, C8 133.4, H23 108.5
C8: C7 133.4, C9 148.2, H24 107.9
C9: C8 148.2, O10 122.2, C11 147.0
O10: C9 122.2
C11: C9 147.0, C12 137.7, S15 171.8
C12: C11 137.7, C13 141.5, H25 107.8
C13: C12 141.5, C14 137.1, H26 107.8
C14: C13 137.1, S15 170.5, H27 107.7
S15: C11 171.8, C14 170.5

Double bonds: C2=O3, C7=C8, C9=O10
Aromatic bonds: C11:C12, C11:S15, C12:C13, C13:C14, C14:S15

C5 [C@H]: H21, O6, C7 anticlockwise seen from C4
C7=C8 E: C5 and C9 on opposite sides

C=C(C)CCOC(C)=O

C1: at (63.6, -151.2, 128.5)
C2: at (-44.3, -73.1, 119.2)
C3: at (-72.2, 37.5, 216.5)
C4: at (-143.5, -91.5, 7.6)
C5: at (-136.6, 18.3, -97.5)
O6: at (-9.3, 14.0, -163.7)
C7: at (83.4, 102.6, -122.4)
C8: at (214.4, 76.8, -190.6)
O9: at (62.7, 189.8, -42.1)
H10: at (81.6, -230.5, 57.1)
H11: at (135.8, -137.7, 207.8)
H12: at (3.6, 41.0, 294.5)
H13: at (-73.1, 133.9, 165.8)
H14: at (-169.7, 23.3, 263.5)
H15: at (-127.0, -187.4, -41.5)
H16: at (-245.2, -91.8, 47.9)
H17: at (-210.5, 1.1, -175.4)
H18: at (-151.2, 117.0, -54.5)
H19: at (252.8, -19.5, -157.8)
H20: at (200.0, 72.2, -298.3)
H21: at (284.5, 155.3, -164.9)

Bonds of each atom but hydrogen, with their lengths:
C1: C2 133.5, H10 108.2, H11 108.1
C2: C1 133.5, C3 149.9, C4 150.4
C3: C2 149.9, H12 108.8, H13 108.9, H14 109.2
C4: C2 150.4, C5 152.2, H15 109.0, H16 109.4
C5: C4 152.2, O6 143.5, H17 108.7, H18 108.6
O6: C5 143.5, C7 134.7
C7: O6 134.7, C8 149.9, O9 120.3
C8: C7 149.9, H19 108.7, H20 108.8, H21 108.3
O9: C7 120.3

Double bonds: C1=C2, C7=O9

CC(C)CN(C)/C=C/c1ccc(F)cc1

C1: at (-163.7, 148.6, -147.5)
C2: at (-164.1, 41.0, -255.3)
C3: at (-301.2, 29.2, -320.7)
C4: at (-123.2, -95.2, -199.0)
N5: at (8.6, -100.7, -138.9)
C6: at (120.9, -75.3, -225.5)
C7: at (22.3, -74.3, -5.1)
C8: at (134.1, -31.9, 57.5)
C9: at (145.1, -15.3, 202.4)
C10: at (59.6, -78.8, 293.5)
C11: at (71.5, -58.4, 430.3)
C12: at (171.6, 25.0, 476.9)
F13: at (184.3, 44.2, 609.6)
C14: at (259.6, 88.0, 391.1)
C15: at (245.5, 67.2, 254.5)
H16: at (-192.6, 245.0, -189.5)
H17: at (-235.1, 123.7, -68.6)
H18: at (-65.7, 159.4, -101.4)
H19: at (-91.5, 68.6, -332.4)
H20: at (-331.2, 123.8, -365.6)
H21: at (-301.8, -47.0, -398.6)
H22: at (-376.7, 2.2, -246.5)
H23: at (-127.3, -169.6, -279.1)
H24: at (-195.5, -125.7, -122.9)
H25: at (145.4, 31.4, -233.2)
H26: at (208.8, -127.5, -187.7)
H27: at (98.0, -112.9, -325.1)
H28: at (-67.8, -93.2, 52.0)
H29: at (221.5, -5.0, -0.4)
H30: at (-16.0, -147.2, 257.6)
H31: at (6.0, -107.6, 500.6)
H32: at (337.1, 151.8, 431.0)
H33: at (313.4, 116.7, 186.3)

Bonds of each atom but hydrogen, with their lengths:
C1: C2 152.3, H16 109.1, H17 109.3, H18 108.8
C2: C1 152.3, C3 152.4, C4 152.9, H19 109.4
C3: C2 152.4, H20 108.9, H21 109.0, H22 109.2
C4: C2 152.9, N5 145.0, H23 109.4, H24 109.3
N5: C4 145.0, C6 144.1, C7 137.1
C6: N5 144.1, H25 109.7, H26 109.0, H27 108.9
C7: N5 137.1, C8 135.0, H28 108.3
C8: C7 135.0, C9 146.3, H29 108.2
C9: C8 146.3, C10 140.1, C15 140.0
C10: C9 140.1, C11 138.8, H30 108.1
C11: C10 138.8, C12 138.4, H31 107.9
C12: C11 138.4, F13 134.7, C14 138.1
F13: C12 134.7
C14: C12 138.1, C15 138.9, H32 108.0
C15: C9 140.0, C14 138.9, H33 108.2

Double bond: C7=C8
Aromatic bonds: C9:C10, C9:C15, C10:C11, C11:C12, C12:C14, C14:C15

C7=C8 E: N5 and C9 on opposite sides